Vibrations of CCc1cnc2c(n1)CCNC2, C9H13N3, calculated (isolated molecules, harmonic)

Frequencies (harmonic, cm-1): 39, 73, 122, 160, 206, 270, 291, 335, 375, 421, 438, 450, 489, 560, 603, 640, 711, 740, 780, 797, 822, 918, 926, 940, 969, 1008, 1015, 1040, 1080, 1094, 1095, 1168, 1182, 1199, 1214, 1238, 1268, 1280, 1290, 1297, 1343, 1356, 1378, 1409, 1423, 1432, 1471, 1481, 1490, 1497, 1502, 1505, 1514, 1519, 1591, 1619, 2943, 2944, 3041, 3050, 3052, 3096, 3098, 3099, 3102, 3120, 3129, 3171, 3549
Zero-point energy: 135.0 kcal/mol
Entropy at 298.15 K (vibrations below 60 cm^-1 counted as 60): 420.8 J/(mol K)
Rotational constants (GHz): 2.211, 0.599, 0.498